Heats of reaction (computed, isolated molecules, 298.15 K, ±3 kJ/mol)

reaction: reaction enthalpy (kJ/mol)
[O-][N+]#Cc1ccccc1 + chlorine, ClCl = [O-][N+]#Cc1cccc(Cl)c1 + hydrogen chloride, Cl: -118
[O-][N+]#Cc1ccccc1 + chlorine, ClCl = [O-][N+]#Cc1ccccc1Cl + hydrogen chloride, Cl: -117
[O-][N+]#Cc1ccco1 + methane, C = C#[N+][O-] + 2-methylfuran, Cc1ccco1: 16
[O-][N+]#Cc1ccco1 + chlorine, ClCl = [O-][N+]#Cc1occc1Cl + hydrogen chloride, Cl: -107
[O-][N+]#Cc1cccs1 + chlorine, ClCl = [O-][N+]#Cc1ccc(Cl)s1 + hydrogen chloride, Cl: -103
[O-][N+]#Cc1cccs1 + methane, C = C#[N+][O-] + 2-methylthiophene, Cc1cccs1: 27